Computed positions (Å) and forces (kJ/mol/Å, ±0.9), a distorted molecule. Atoms in the order of the SMILES, hydrogens last

C#CC[C@@H](O)[C@@H](O)Oc1ccccc1

Energy above the relaxed shape: 27.5 kJ/mol

atom,x (Å),y (Å),z (Å),Fx (kJ/mol/Å),Fy (kJ/mol/Å),Fz (kJ/mol/Å)
C1,-1.931,-1.704,-2.826,-0.3,2.1,2.9
C2,-2.325,-1.196,-1.807,0.1,-0.1,-1.0
C3,-2.771,-0.532,-0.585,-8.7,0.8,1.7
C4,-2.278,0.910,-0.508,40.9,-25.9,-57.9
O5,-2.785,1.565,0.641,39.7,-11.1,-17.0
C6,-0.725,0.989,-0.580,-277.9,287.9,521.4
O7,-0.371,2.361,-0.479,43.5,-62.6,-76.7
O8,-0.338,0.320,0.644,22.7,0.8,-103.9
C9,0.993,0.000,0.751,0.6,-9.4,11.6
C10,1.313,-0.920,1.745,1.1,0.0,0.8
C11,2.632,-1.310,1.925,-1.9,0.6,0.8
C12,3.636,-0.788,1.115,3.2,-0.4,-0.2
C13,3.305,0.131,0.130,0.4,2.3,-2.2
C14,1.987,0.540,-0.059,2.4,-4.1,3.7
H15,-1.591,-2.166,-3.719,0.2,-0.9,-1.3
H16,-3.860,-0.522,-0.542,-1.4,-2.6,0.0
H17,-2.406,-1.081,0.284,0.3,0.0,0.5
H18,-2.650,1.472,-1.364,-7.8,0.0,1.4
H19,-2.413,1.117,1.408,1.9,1.0,-1.7
H20,-0.321,0.577,-1.398,153.3,-138.7,-280.4
H21,-0.956,2.805,0.146,-13.4,-40.1,-2.6
H22,0.520,-1.323,2.359,1.3,0.4,-0.8
H23,2.873,-2.027,2.697,0.9,-1.1,1.3
H24,4.663,-1.093,1.254,-1.0,0.1,-0.3
H25,4.078,0.551,-0.500,-0.6,-0.8,1.0
H26,1.752,1.285,-0.802,0.4,2.0,-1.2